A distorted molecule: calculated positions (Å) and forces (meV/Å, ±9); atoms in the order of the SMILES, hydrogens last

O=C1C[C@@H](Cl)CN1[N+](=O)[O-]

Energy above the relaxed shape: 278 meV

Positions:
O1 -1.970 0.592 -1.392
C2 -1.055 0.432 -0.636
C3 -0.554 1.447 0.405
C4 0.423 0.634 1.264
Cl5 -0.495 -0.112 2.645
C6 0.950 -0.451 0.345
N7 -0.173 -0.642 -0.546
N8 -0.106 -1.636 -1.524
O9 1.002 -2.249 -1.523
O10 -1.022 -1.825 -2.201
H11 0.013 2.223 -0.142
H12 -1.343 1.910 0.948
H13 1.207 1.253 1.706
H14 1.830 -0.100 -0.251
H15 1.207 -1.307 0.840

Forces:
O1 97 -271 -11
C2 -235 1141 343
C3 1140 -685 -648
C4 -407 550 507
Cl5 346 164 -410
C6 306 2462 -1707
N7 -318 -457 -226
N8 4659 -533 2239
O9 -1621 894 -67
O10 -2917 -548 -2176
H11 -271 -283 123
H12 -582 229 326
H13 -153 -308 -48
H14 -585 -162 584
H15 540 -2193 1173